**Conformers (calculated, gas phase, atoms numbered as in the SMILES, hydrogens last, from a machine-learned potential, ±0.1 kcal/mol)**

NC(=O)c1cccc(-c2ccncc2)c1

| conformer | shape | ΔE (kcal/mol) |
| --- | --- | --- |
| 1 | H16-N1-C2-O3 161°; N1-C2-C4-C5 -18°; C7-C8-C9-C10 36° | 0.00 |
| 2 | H16-N1-C2-O3 159°; N1-C2-C4-C5 159°; C7-C8-C9-C10 142° | 0.09 |

CCCOC(=S)CC(F)(F)F

| conformer | shape | ΔE (kcal/mol) |
| --- | --- | --- |
| 1 | C1-C2-C3-O4 -63°; C2-C3-O4-C5 176°; C3-O4-C5-S6 3°; O4-C5-C7-C8 79°; C5-C7-C8-F9 180° | 0.00 |
| 2 | C1-C2-C3-O4 64°; C2-C3-O4-C5 179°; C3-O4-C5-S6 2°; O4-C5-C7-C8 79°; C5-C7-C8-F9 61° | 0.22 |
| 3 | C1-C2-C3-O4 -179°; C2-C3-O4-C5 178°; C3-O4-C5-S6 2°; O4-C5-C7-C8 80°; C5-C7-C8-F9 -179° | 0.35 |
| 4 | C1-C2-C3-O4 61°; C2-C3-O4-C5 86°; C3-O4-C5-S6 3°; O4-C5-C7-C8 82°; C5-C7-C8-F9 -62° | 0.50 |
| 5 | C1-C2-C3-O4 178°; C2-C3-O4-C5 85°; C3-O4-C5-S6 4°; O4-C5-C7-C8 83°; C5-C7-C8-F9 -60° | 0.63 |

O=C[C@@H](Cl)C[SiH3]

| conformer | shape | ΔE (kcal/mol) |
| --- | --- | --- |
| 1 | O1-C2-C3-Cl4 133°; C2-C3-C5-Si6 -178° | 0.00 |
| 2 | O1-C2-C3-Cl4 -135°; C2-C3-C5-Si6 178° | 0.02 |
| 3 | O1-C2-C3-Cl4 -123°; C2-C3-C5-Si6 75° | 0.21 |
| 4 | O1-C2-C3-Cl4 -139°; C2-C3-C5-Si6 -71° | 0.23 |
| 5 | O1-C2-C3-Cl4 134°; C2-C3-C5-Si6 67° | 0.26 |

COc1ccc([C@@H](CN)CCl)cc1

| conformer | shape | ΔE (kcal/mol) |
| --- | --- | --- |
| 1 | C1-O2-C3-C4 0°; C5-C6-C7-C8 119°; C6-C7-C8-N9 -61°; C7-C8-N9-H22 66°; C6-C7-C10-Cl11 173° | 0.00 |
| 2 | C1-O2-C3-C4 -180°; C5-C6-C7-C8 125°; C6-C7-C8-N9 78°; C7-C8-N9-H22 82°; C6-C7-C10-Cl11 177° | 0.40 |
| 3 | C1-O2-C3-C4 1°; C5-C6-C7-C8 130°; C6-C7-C8-N9 -179°; C7-C8-N9-H22 161°; C6-C7-C10-Cl11 -73° | 0.85 |
| 4 | C1-O2-C3-C4 179°; C5-C6-C7-C8 115°; C6-C7-C8-N9 -62°; C7-C8-N9-H22 63°; C6-C7-C10-Cl11 62° | 0.87 |
| 5 | C1-O2-C3-C4 179°; C5-C6-C7-C8 89°; C6-C7-C8-N9 64°; C7-C8-N9-H22 -52°; C6-C7-C10-Cl11 172° | 0.99 |

O=[N+]([O-])c1nc(B(O)OCCc2ccc3ccccc3c2)no1

| conformer | shape | ΔE (kcal/mol) |
| --- | --- | --- |
| 1 | O1-N2-C4-N5 -9°; N5-C6-B7-O8 -163°; C6-B7-O8-H24 -1°; C6-B7-O9-C10 11°; B7-O9-C10-C11 88° | 0.00 |
| 2 | O1-N2-C4-N5 -19°; N5-C6-B7-O8 147°; C6-B7-O8-H24 -175°; C6-B7-O9-C10 162°; B7-O9-C10-C11 -92° | 4.64 |
| 3 | O1-N2-C4-N5 -173°; N5-C6-B7-O8 174°; C6-B7-O8-H24 1°; C6-B7-O9-C10 -4°; B7-O9-C10-C11 -161° | 6.02 |
| 4 | O1-N2-C4-N5 1°; N5-C6-B7-O8 -169°; C6-B7-O8-H24 -179°; C6-B7-O9-C10 -173°; B7-O9-C10-C11 155° | 6.72 |
| 5 | O1-N2-C4-N5 -2°; N5-C6-B7-O8 174°; C6-B7-O8-H24 180°; C6-B7-O9-C10 179°; B7-O9-C10-C11 177° | 7.39 |

O=CC[C@@H](O)C(=O)O

| conformer | shape | ΔE (kcal/mol) |
| --- | --- | --- |
| 1 | O1-C2-C3-C4 -6°; C2-C3-C4-O5 61°; C3-C4-O5-H13 -66°; C3-C4-C6-O7 50°; C4-C6-O8-H14 1°; hydrogen bond O5-H···O1 2.11 Å; hydrogen bond O8-H···O5 1.90 Å | 0.00 |
| 2 | O1-C2-C3-C4 16°; C2-C3-C4-O5 161°; C3-C4-O5-H13 124°; C3-C4-C6-O7 -118°; C4-C6-O8-H14 -2°; hydrogen bond O5-H···O7 1.97 Å; hydrogen bond O8-H···O1 1.77 Å | 0.14 |
| 3 | O1-C2-C3-C4 -16°; C2-C3-C4-O5 -71°; C3-C4-O5-H13 132°; C3-C4-C6-O7 -135°; C4-C6-O8-H14 179°; hydrogen bond O5-H···O7 2.08 Å | 0.85 |
| 4 | O1-C2-C3-C4 0°; C2-C3-C4-O5 -63°; C3-C4-O5-H13 71°; C3-C4-C6-O7 41°; C4-C6-O8-H14 -180°; hydrogen bond O5-H···O1 2.24 Å | 1.49 |
| 5 | O1-C2-C3-C4 -13°; C2-C3-C4-O5 153°; C3-C4-O5-H13 140°; C3-C4-C6-O7 -134°; C4-C6-O8-H14 178°; hydrogen bond O5-H···O7 2.09 Å | 2.50 |